Calculated geometry (isolated molecules, Å, at the energy minimum)

O=[N+]([O-])c1nc(Br)cs1, C3HBrN2O2S:

Rotational constants (GHz): 2.454, 0.495, 0.412

10
O=[N+]([O-])c1nc(Br)cs1 C3HBrN2O2S
O 1.522 2.170 -1.190
Br -1.206 -2.511 -1.777
N 0.085 -0.150 -1.005
O 1.299 2.430 0.963
S -0.207 0.106 1.546
N 1.126 1.835 -0.095
C -0.637 -1.215 -0.561
C 0.360 0.598 0.012
H -1.445 -2.005 1.327
C -0.897 -1.258 0.781

O=[N+]([O-])c1nc(CO)cs1, C4H4N2O3S:

Rotational constants (GHz): 2.782, 0.715, 0.571

14
O=[N+]([O-])c1nc(CO)cs1 C4H4N2O3S
H -2.046 1.303 -0.331
H -1.452 1.463 1.326
N 2.869 0.279 -1.077
C -0.461 -0.006 0.170
C -1.697 0.744 0.541
O -2.658 -0.198 0.977
H -3.455 0.273 1.221
H -1.004 -2.089 0.594
C 1.572 -0.138 -0.558
C -0.290 -1.360 0.254
O 3.670 -0.628 -1.277
O 3.056 1.462 -1.268
N 0.618 0.693 -0.300
S 1.277 -1.797 -0.272

O=[N+]([O-])c1nccs1, C3H2N2O2S:

Rotational constants (GHz): 3.901, 1.575, 1.122

10
O=[N+]([O-])c1nccs1 C3H2N2O2S
O -2.116 1.247 1.447
N -1.151 0.524 1.676
N 0.690 -0.590 0.571
C 0.523 -0.079 -1.678
H 2.088 -1.332 -0.832
C 1.204 -0.733 -0.689
S -0.819 0.755 -1.029
O -0.807 0.099 2.758
C -0.357 0.160 0.507
H 0.744 -0.050 -2.731

OCc1csc(-c2ccccc2)n1, C10H9NOS:

Rotational constants (GHz): 1.495, 0.421, 0.333

22
OCc1csc(-c2ccccc2)n1 C10H9NOS
H 0.739 -2.848 -1.883
S -2.315 0.396 -0.495
C 0.220 2.156 2.806
H -3.161 -0.848 -2.433
C 2.182 0.959 2.094
H -1.547 1.848 1.637
C -0.629 0.095 -0.231
C -0.502 1.593 1.762
C 0.113 0.707 0.877
H -1.406 -2.477 -3.642
C -2.278 -0.648 -1.850
O 0.118 -3.201 -2.527
C -1.022 -1.144 -2.023
C 1.464 0.394 1.049
H -0.266 2.843 3.484
H 0.096 -1.555 -3.782
H 2.125 2.278 3.788
H 3.226 0.711 2.221
H 1.933 -0.291 0.359
C -0.557 -2.089 -3.085
N -0.096 -0.720 -1.102
C 1.563 1.840 2.976